Calculated positions (Å) and forces (kJ/mol/Å, ±0.9), one bond to hydrogen stretched or pressed. Atoms in the order of the SMILES, hydrogens last

molecule,bond,relaxed length (Å),length (Å),"force on H, away from its neighbour (kJ/mol/Å)",energy above the relaxed shape (kJ/mol)
O=C(O)C[C@@H]1CC[C@H]1CO,C7–H18,1.088,1.000,360.9,14.4
C=C[C@@H](N/C=C\CC(=O)O)c1ccncc1,C3–H20,1.094,0.962,599.4,34.5
C[Si](C)(C)/C=C\c1ccccc1,C9–H25,1.081,1.406,-459.0,100.5

## O=C(O)C[C@@H]1CC[C@H]1CO

atom x y z Fx Fy Fz
O1 -2.980 -0.888 -1.210 3.0 -0.1 3.5
C2 -2.149 -0.903 -0.342 -3.3 2.4 -4.2
O3 -1.507 -2.048 0.010 2.1 0.2 2.4
C4 -1.700 0.278 0.475 -3.0 0.0 1.7
C5 -0.200 0.321 0.674 -2.0 0.0 -3.3
C6 0.469 1.573 1.277 -2.3 -4.0 1.7
C7 1.675 1.295 0.353 -158.3 -271.0 137.9
C8 0.723 0.490 -0.556 -1.4 -1.8 7.9
C9 1.222 -0.736 -1.291 -1.0 -3.0 0.7
O10 1.661 -1.767 -0.421 -0.9 1.2 -1.5
H11 -1.887 -2.742 -0.542 -1.4 -1.5 -1.8
H12 -2.064 1.172 -0.030 0.9 -1.7 0.6
H13 -2.208 0.210 1.442 0.4 0.3 -1.5
H14 0.128 -0.549 1.242 0.4 0.3 -0.3
H15 0.631 1.593 2.352 -0.5 0.2 0.8
H16 -0.056 2.480 0.973 0.6 -0.5 -0.5
H17 2.391 0.629 0.832 -4.4 -4.7 2.3
H18 2.154 2.077 -0.047 169.9 283.3 -145.3
H19 0.246 1.166 -1.272 -0.1 0.8 -0.8
H20 2.084 -0.470 -1.904 0.5 -0.2 -0.4
H21 0.445 -1.111 -1.965 0.6 -0.3 0.4
H22 0.876 -2.142 -0.015 0.6 0.3 -0.3

## C=C[C@@H](N/C=C\CC(=O)O)c1ccncc1

atom x y z Fx Fy Fz
C1 1.078 -2.812 0.699 4.5 3.6 -1.2
C2 0.397 -1.670 0.763 -13.4 -1.3 4.9
C3 0.967 -0.330 0.387 -543.2 72.7 152.8
N4 0.274 0.236 -0.765 -12.0 4.6 1.0
C5 0.517 -0.350 -1.996 0.3 0.5 -1.0
C6 -0.273 -0.256 -3.076 -1.3 0.1 1.6
C7 -1.582 0.497 -3.070 2.2 0.1 0.7
C8 -2.592 -0.251 -2.246 -0.9 -1.5 -2.1
O9 -2.681 -0.186 -1.042 -0.8 0.4 1.8
O10 -3.377 -1.056 -2.981 0.2 0.4 1.3
C11 0.947 0.645 1.550 -8.2 2.2 5.0
C12 1.183 0.205 2.850 1.7 -3.9 -0.6
C13 1.201 1.129 3.885 1.0 4.4 1.1
N14 0.998 2.440 3.720 -0.2 -2.6 0.3
C15 0.771 2.850 2.471 -0.6 2.3 -0.2
C16 0.736 2.007 1.366 1.8 -2.7 -0.8
H17 2.118 -2.828 0.395 -1.1 -0.6 0.9
H18 0.619 -3.758 0.946 0.1 -0.6 -0.5
H19 -0.646 -1.668 1.064 -1.6 -1.9 0.4
H20 1.885 -0.455 0.127 572.0 -77.8 -161.5
H21 -0.710 0.392 -0.581 0.4 -0.3 -2.0
H22 1.458 -0.881 -2.069 0.2 -0.7 -0.1
H23 0.043 -0.730 -3.990 0.4 -0.7 -0.8
H24 -1.456 1.480 -2.613 0.1 0.1 -0.4
H25 -1.955 0.620 -4.082 -0.2 0.5 -0.5
H26 -3.943 -1.530 -2.357 0.6 0.5 -0.5
H27 1.350 -0.843 3.058 -1.1 2.6 -0.6
H28 1.385 0.803 4.901 -0.4 -0.4 0.3
H29 0.607 3.913 2.344 0.3 -0.5 0.4
H30 0.553 2.404 0.379 -0.8 0.7 0.3

## C[Si](C)(C)/C=C\c1ccccc1

atom x y z Fx Fy Fz
C1 1.748 0.443 0.674 1.5 -0.2 -2.4
Si2 0.586 1.718 -0.043 0.2 -0.3 0.8
C3 1.595 3.120 -0.758 1.3 1.2 -1.5
C4 -0.513 2.427 1.296 0.1 3.3 -0.4
C5 -0.389 1.042 -1.494 -0.7 -5.1 1.5
C6 -0.853 -0.196 -1.741 2.1 3.3 -1.6
C7 -0.864 -1.325 -0.793 -3.8 -1.0 8.4
C8 -0.445 -2.592 -1.208 14.5 -30.9 -18.6
C9 -0.430 -3.660 -0.320 123.3 -349.4 -122.0
C10 -0.859 -3.483 0.992 9.8 -38.7 -1.2
C11 -1.310 -2.235 1.406 1.2 6.4 -10.4
C12 -1.315 -1.165 0.518 -0.1 -0.6 2.8
H13 1.223 -0.366 1.179 -0.4 -0.7 0.3
H14 2.366 0.004 -0.111 -1.3 0.5 1.6
H15 2.414 0.920 1.396 0.1 0.2 0.6
H16 2.207 3.596 0.010 -0.4 -0.6 -0.2
H17 2.263 2.765 -1.544 -0.9 0.4 0.9
H18 0.950 3.888 -1.190 0.5 -0.5 0.3
H19 -1.061 1.659 1.840 -0.5 -1.4 0.7
H20 -1.240 3.125 0.877 0.5 -0.5 0.2
H21 0.094 2.975 2.020 -0.5 -0.6 -0.8
H22 -0.497 1.739 -2.324 -0.4 1.1 -0.9
H23 -1.254 -0.420 -2.726 -0.4 -1.0 -0.5
H24 -0.112 -2.733 -2.229 -0.8 1.8 1.1
H25 0.015 -4.922 -0.751 -145.1 412.0 141.1
H26 -0.856 -4.316 1.681 -0.4 3.0 -0.3
H27 -1.667 -2.096 2.417 0.7 -2.0 0.5
H28 -1.690 -0.201 0.831 0.0 0.7 -0.1